A relaxed molecule: computed positions (Å); atoms in the order of the SMILES, hydrogens last

CC(=O)C[C@@H]1C(=O)OC[C@@H]1N

C1: at (1.652, -1.397, 2.432)
C2: at (0.852, -1.390, 1.160)
O3: at (0.007, -2.226, 0.923)
C4: at (1.158, -0.275, 0.185)
C5: at (0.102, -0.153, -0.887)
C6: at (0.447, 0.878, -1.943)
O7: at (1.529, 1.202, -2.340)
O8: at (-0.699, 1.439, -2.411)
C9: at (-1.831, 0.827, -1.766)
C10: at (-1.296, 0.278, -0.442)
N11: at (-1.220, 1.249, 0.640)
H12: at (2.712, -1.254, 2.221)
H13: at (1.328, -0.561, 3.052)
H14: at (1.496, -2.328, 2.968)
H15: at (1.268, 0.655, 0.741)
H16: at (2.129, -0.476, -0.275)
H17: at (0.005, -1.111, -1.406)
H18: at (-2.213, 0.033, -2.411)
H19: at (-2.590, 1.595, -1.640)
H20: at (-1.878, -0.572, -0.096)
H21: at (-2.147, 1.470, 0.976)
H22: at (-0.810, 2.119, 0.319)